Computed acidities (gas phase, 298.15 K, ±0.5 kcal/mol):

**NCOC(=O)NCCc1ccccc1**

ion formed,atom,deprotonation enthalpy (kcal/mol)
NCOC(=O)[N-]CCc1ccccc1,N,356.7

**NCOC(=O)NCF**

ion formed,atom,deprotonation enthalpy (kcal/mol)
NCOC(=O)[N-]CF,N,352.5

**NCOC(=O)NCO**

ion formed,atom,deprotonation enthalpy (kcal/mol)
NCOC(=O)[N-]CO,N,353.6
NCOC(=O)NC[O-],O,363.9

**NCOC(=O)NCS**

ion formed,atom,deprotonation enthalpy (kcal/mol)
NCOC(=O)NC[S-],S,344.0
NCOC(=O)[N-]CS,N,351.2

**NCOC(=O)NC[N+](=O)[O-]**

ion formed,atom,deprotonation enthalpy (kcal/mol)
NCOC(=O)[N-]C[N+](=O)[O-],N,343.6
NCOC(=O)N[CH-][N+](=O)[O-],C,346.7